Vibrations, computed (gas phase, harmonic):

COCNCS, C3H9NOS:

Frequencies (harmonic, cm-1): 100, 110, 146, 203, 306, 320, 370, 455, 581, 649, 697, 783, 926, 976, 1005, 1110, 1150, 1185, 1190, 1220, 1293, 1337, 1366, 1418, 1473, 1480, 1497, 1501, 1514, 1525, 2712, 3000, 3028, 3064, 3072, 3115, 3132, 3140, 3569
Zero-point energy: 79.7 kcal/mol
Entropy at 298.15 K (vibrations below 60 cm^-1 counted as 60): 359.1 J/(mol K)
Rotational constants (GHz): 4.125, 1.966, 1.505

COCNCc1ccccc1, C9H13NO:

Frequencies (harmonic, cm-1): 20, 36, 89, 113, 166, 212, 261, 318, 359, 407, 412, 485, 545, 602, 628, 711, 745, 763, 839, 862, 929, 970, 976, 990, 1002, 1006, 1020, 1049, 1100, 1130, 1142, 1172, 1188, 1189, 1196, 1232, 1248, 1265, 1292, 1338, 1358, 1398, 1421, 1479, 1488, 1501, 1510, 1514, 1518, 1524, 1536, 1635, 1655, 2990, 3004, 3025, 3044, 3049, 3077, 3140, 3172, 3179, 3188, 3196, 3206, 3546
Zero-point energy: 130.6 kcal/mol
Entropy at 298.15 K (vibrations below 60 cm^-1 counted as 60): 428.3 J/(mol K)
Rotational constants (GHz): 1.976, 0.656, 0.579